Vibrations of COC(=O)c1cc(Br)no1, C5H4BrNO3 (calculated, isolated molecules, harmonic)

Vibrational wavenumbers, cm⁻¹: 47, 100, 104, 149, 176, 223, 299, 305, 329, 475, 496, 618, 652, 782, 817, 846, 945, 962, 984, 1030, 1096, 1186, 1210, 1246, 1329, 1388, 1453, 1483, 1498, 1506, 1634, 1792, 3071, 3156, 3191, 3300
Zero-point energy: 57.0 kcal/mol
Entropy at 298.15 K (vibrations below 60 cm^-1 counted as 60): 412.3 J/(mol K)
Rotational constants (GHz): 4.232, 0.354, 0.327